Computed proton affinity by substituent (gas phase, 298.15 K, machine-learned potential, ±2 kJ/mol)

{"substituent": "amino", "molecule": "CN(C)N1CCN(N)CC1", "product": "CN(C)N1CC[NH+](N)CC1", "proton_affinity_kj_per_mol": 944}
{"substituent": "bromo", "molecule": "CN(C)N1CCN(Br)CC1", "product": "CN(C)N1CC[NH+](Br)CC1", "proton_affinity_kj_per_mol": 906}
{"substituent": "phenyl", "molecule": "CN(C)N1CCN(c2ccccc2)CC1", "product": "CN(C)N1CC[NH+](c2ccccc2)CC1", "proton_affinity_kj_per_mol": 961}
{"substituent": "methyl", "molecule": "CN1CCN(N(C)C)CC1", "product": "CN(C)N1CC[NH+](C)CC1", "proton_affinity_kj_per_mol": 966}
{"substituent": "vinyl", "molecule": "C=CN1CCN(N(C)C)CC1", "product": "C=C[NH+]1CCN(N(C)C)CC1", "proton_affinity_kj_per_mol": 936}